## Computed electron affinities of radicals (gas phase, 298.15 K, ±0.02 eV)

radical	anion	electron affinity (eV)
C#CC([NH])c1nn[nH]n1	C#CC([NH-])c1nn[nH]n1	1.544
[C]#CC(N)c1nn[nH]n1	[C-]#CC(N)c1nn[nH]n1	3.282
C#CC(N)C1=N[N]N=N1	C#CC(N)c1nn[n-]n1	4.217